Computed reaction enthalpies from bond strengths (gas phase, 298.15 K, bond dissociation enthalpies in kJ/mol, from a machine-learned potential, ±1.9 kJ/mol)

C=CC(=O)CC + hydrogen peroxide (OO) → water (O) + CCC(=O)C=CO; broken H-C in C=CC(=O)CC 461.9, O-O in hydrogen peroxide (OO) 209.5; formed H-O in water (O) 496.4, C-O in CCC(=O)C=CO 499.1; ΔH 671.4 - 995.5 = -324.1 kJ/mol